Computed bond lengths and angles (gas phase, atoms numbered as in the SMILES, hydrogens last):

**CN(/C=C\Oc1ccccc1)CS**

bond: length (Å)
C1-N2: 1.454
N2-C3: 1.388
C3=C4: 1.339
C4-O5: 1.380
O5-C6: 1.372
C6:C7: 1.390
C7:C8: 1.394
C8:C9: 1.387
C9:C10: 1.394
C10:C11: 1.386
N2-C12: 1.437
C12-S13: 1.838
C11:C6: 1.393

angle: value (degrees)
C1-N2-C3: 114.5
C1-N2-C12: 114.0
C3-N2-C12: 119.4
N2-C3-C4: 131.1
C3-C4-O5: 124.0
C4-O5-C6: 116.8
O5-C6-C7: 123.1
O5-C6-C11: 116.1
C7-C6-C11: 120.7
C6-C7-C8: 119.1
C7-C8-C9: 120.8
C8-C9-C10: 119.4
C9-C10-C11: 120.5
C10-C11-C6: 119.5

**CN(/C=C/Oc1ccccc1)Cc1cccs1**

bond: length (Å)
C1-N2: 1.447
N2-C3: 1.391
C3=C4: 1.336
C4-O5: 1.382
O5-C6: 1.370
C6:C7: 1.393
C7:C8: 1.386
C8:C9: 1.393
C9:C10: 1.388
C10:C11: 1.393
N2-C12: 1.458
C12-C13: 1.502
C13:C14: 1.368
C14:C15: 1.422
C15:C16: 1.365
C16:S17: 1.713
C11:C6: 1.390
S17:C13: 1.722

angle: value (degrees)
C1-N2-C3: 116.1
C1-N2-C12: 114.2
C3-N2-C12: 114.4
N2-C3-C4: 126.2
C3-C4-O5: 119.0
C4-O5-C6: 116.2
O5-C6-C7: 116.1
O5-C6-C11: 123.2
C7-C6-C11: 120.6
C6-C7-C8: 119.6
C7-C8-C9: 120.5
C8-C9-C10: 119.4
C9-C10-C11: 120.8
C10-C11-C6: 119.1

**CN(/C=C/P(C)C)CBr**

bond: length (Å)
C1-N2: 1.448
N2-C3: 1.388
C3=C4: 1.342
C4-P5: 1.805
P5-C6: 1.839
P5-C7: 1.839
N2-C8: 1.396
C8-Br9: 2.025

angle: value (degrees)
C1-N2-C3: 118.1
C1-N2-C8: 116.8
C3-N2-C8: 117.0
N2-C3-C4: 126.6
C3-C4-P5: 119.6
C4-P5-C6: 100.0
C4-P5-C7: 99.5
C6-P5-C7: 98.3
N2-C8-Br9: 113.7

**CN(/C=C/P(C)C)CC1CCC1**

bond: length (Å)
C1-N2: 1.443
N2-C3: 1.370
C3=C4: 1.351
C4-P5: 1.796
P5-C6: 1.841
P5-C7: 1.840
N2-C8: 1.452
C8-C9: 1.515
C9-C10: 1.545
C10-C11: 1.545
C11-C12: 1.545
C12-C9: 1.546

angle: value (degrees)
C1-N2-C3: 118.0
C1-N2-C8: 116.9
C3-N2-C8: 117.9
N2-C3-C4: 127.5
C3-C4-P5: 119.4
C4-P5-C6: 100.9
C4-P5-C7: 100.1
C6-P5-C7: 97.9
N2-C8-C9: 114.1
C8-C9-C10: 118.0
C8-C9-C12: 118.7
C10-C9-C12: 88.2
C9-C10-C11: 88.2
C10-C11-C12: 88.3

**CN(/C=C\P(C)C)CC1CCC1**

bond: length (Å)
C1-N2: 1.444
N2-C3: 1.368
C3=C4: 1.355
C4-P5: 1.806
P5-C6: 1.840
P5-C7: 1.841
N2-C8: 1.453
C8-C9: 1.515
C9-C10: 1.545
C10-C11: 1.545
C11-C12: 1.544
C12-C9: 1.546

angle: value (degrees)
C1-N2-C3: 121.0
C1-N2-C8: 116.1
C3-N2-C8: 117.6
N2-C3-C4: 131.8
C3-C4-P5: 131.9
C4-P5-C6: 98.6
C4-P5-C7: 99.2
C6-P5-C7: 97.7
N2-C8-C9: 113.6
C8-C9-C10: 118.6
C8-C9-C12: 118.6
C10-C9-C12: 88.2
C9-C10-C11: 88.0
C10-C11-C12: 88.2